## Geometry, computed (gas phase, Å, at the energy minimum)

21
C9H8N4
N -2.77 -2.50 -1.73
C -3.56 -1.46 -2.01
C -3.20 -0.15 -1.67
H 1.54 2.92 1.16
C 3.28 1.97 1.93
H -0.22 1.42 0.07
C -1.63 -2.21 -1.11
C 0.41 0.57 0.29
H 0.63 -1.51 0.14
C 0.00 -0.66 -0.08
H -0.98 -3.04 -0.87
N -2.06 0.13 -1.05
H -3.85 0.68 -1.91
N 2.57 -0.08 1.32
C -1.26 -0.90 -0.76
C 3.58 0.63 1.92
C 1.67 0.81 0.96
H 3.81 2.82 2.31
H 4.45 0.15 2.31
N 2.06 2.07 1.32
H -4.49 -1.66 -2.52
SMILES: C(=C\c1ncc[nH]1)/c1cnccn1

17
C5H8N2O2
O -1.25 1.13 1.19
H -1.45 -1.15 -4.03
C 0.56 -1.05 1.22
N -0.30 -0.66 0.13
C 2.08 0.74 1.16
H -0.18 -1.10 -0.76
C -1.67 0.05 -2.13
N -1.77 0.75 -0.98
H 0.13 -0.61 2.13
H 0.57 -2.13 1.29
C -1.09 0.44 0.20
H -2.38 1.54 -0.92
C -1.55 -0.59 -3.13
H 1.69 1.11 2.11
H 3.15 0.92 1.10
H 1.58 1.27 0.35
O 1.89 -0.66 1.05
SMILES: C#CNC(=O)NCOC